Conformers of CC(=O)O/C=C\[C@H](C=O)C(C)=O, calculated (isolated molecules, atoms numbered as in the SMILES, hydrogens last, machine-learned potential, ±0.1 kcal/mol)

| conformer | shape | energy above the lowest (kcal/mol) |
| --- | --- | --- |
| 1 | C1-C2-O4-C5 -178°; C2-O4-C5-C6 -179°; C5-C6-C7-C8 -60°; C6-C7-C8-O9 153°; C6-C7-C10-C11 -160° | 0.00 |
| 2 | C1-C2-O4-C5 -178°; C2-O4-C5-C6 -178°; C5-C6-C7-C8 -172°; C6-C7-C8-O9 -5°; C6-C7-C10-C11 23° | 0.18 |
| 3 | C1-C2-O4-C5 179°; C2-O4-C5-C6 -178°; C5-C6-C7-C8 -81°; C6-C7-C8-O9 -131°; C6-C7-C10-C11 -162° | 0.56 |
| 4 | C1-C2-O4-C5 -179°; C2-O4-C5-C6 179°; C5-C6-C7-C8 -143°; C6-C7-C8-O9 3°; C6-C7-C10-C11 -73° | 0.87 |